Isomers (computed, gas phase, 298.15 K)

C9H12O2S (±2 kJ/mol)

| isomer | relative enthalpy (kJ/mol) |
| --- | --- |
| CCCOC(=O)Cc1cccs1 | 0 |
| CCCSC(=O)Cc1ccco1 | 58 |
| CCCOC(=S)Cc1ccco1 | 109 |
| C[S@](=O)CCOc1ccccc1 | 120 |
| CC#CCC(=O)SCCC(C)=O | 153 |

C10H12F3N5O2S3 (±1.4 kJ/mol)

| isomer | relative enthalpy (kJ/mol) |
| --- | --- |
| CSc1nsnc1/C=N/[C@H]1C[C@]([N+](=O)[O-])(C(F)(F)F)[C@@H](S)CN1 | 0 |
| CSc1nsnc1/C=N/[C@H]1C[C@@]([N+](=O)[O-])(C(F)(F)F)[C@@H](S)CN1 | 0 |
| CSc1nsnc1/C=N/[C@H]1C[C@@]([N+](=O)[O-])(C(F)(F)F)[C@H](S)CN1 | 5 |
| CSc1nsnc1/C=N/[C@H]1C[C@]([N+](=O)[O-])(C(F)(F)F)[C@H](S)CN1 | 12 |

C10H13BO4 (±1 kJ/mol)

| isomer | relative enthalpy (kJ/mol) |
| --- | --- |
| COc1ccc(/C=C/[C@H](O)B(O)O)cc1 | 0 |
| COc1ccc(/C=C\[C@H](O)B(O)O)cc1 | 3 |

C4H4F3NO2 (±0.8 kJ/mol)

| isomer | relative enthalpy (kJ/mol) |
| --- | --- |
| NC(=O)/C=C/OC(F)(F)F | 0 |
| NC(=O)/C=C\OC(F)(F)F | 5 |

C13H13N3O (±1.1 kJ/mol)

| isomer | relative enthalpy (kJ/mol) |
| --- | --- |
| C#Cc1ncnc2c1N[C@H](C(C)=O)[C@H](C=C)C2 | 0 |
| C#Cc1ncnc2c1N[C@H](C(C)=O)[C@@H](C=C)C2 | 6 |

C11H12ClNO2 (±1 kJ/mol)

| isomer | relative enthalpy (kJ/mol) |
| --- | --- |
| CC/C=N/OC(=O)Cc1ccc(Cl)cc1 | 0 |
| CC/C=N\OC(=O)Cc1ccc(Cl)cc1 | 3 |